## Effects of one substituent, computed (gas phase, 298.15 K, ±0.5 kcal/mol)

### Bond dissociation enthalpy

substituent: molecule, product, bond dissociation enthalpy (kcal/mol)
formyl: O=CCCCC(=O)O, O=C[CH]CCC(=O)O + [H], 91.1
amino: NCCCC(=O)O, N[CH]CCC(=O)O + [H], 91.6
peroxycarboxy: O=C(O)CCCC(=O)OO, O=C(O)CC[CH]C(=O)OO + [H], 93.9
mercapto: O=C(O)CCCS, O=C(O)CC[CH]S + [H], 93.9
methoxycarbonyl: COC(=O)CCCC(=O)O, COC(=O)[CH]CCC(=O)O + [H], 94.0
nitro: O=C(O)CCC[N+](=O)[O-], O=C(O)CC[CH][N+](=O)[O-] + [H], 96.7
benzyl: O=C(O)CCCCc1ccccc1, O=C(O)CC[CH]Cc1ccccc1 + [H], 99.0
ethyl: CCCCCC(=O)O, CC[CH]CCC(=O)O + [H], 99.1
aminomethyl: NCCCCC(=O)O, NC[CH]CCC(=O)O + [H], 99.5
allyl: C=CCCCCC(=O)O, C=CC[CH]CCC(=O)O + [H], 99.7
phosphonooxy: O=C(O)CCCOP(=O)(O)O, O=C(O)CC[CH]OP(=O)(O)O + [H], 99.7
cyanomethyl: N#CCCCCC(=O)O, N#CC[CH]CCC(=O)O + [H], 100.2

mercapto: CS(=O)(=O)CCCCCS, [CH2]CS(C)(=O)=O + [CH2]CCS, 88.1
trifluoromethyl: CS(=O)(=O)CCCCCC(F)(F)F, [CH2]CS(C)(=O)=O + [CH2]CCC(F)(F)F, 88.1
tert-butyl: CC(C)(C)CCCCCS(C)(=O)=O, [CH2]CCC(C)(C)C + [CH2]CS(C)(=O)=O, 88.2
ethyl: CCCCCCCS(C)(=O)=O, [CH2]CCCC + [CH2]CS(C)(=O)=O, 88.5
chloro: CS(=O)(=O)CCCCCCl, [CH2]CS(C)(=O)=O + [CH2]CCCl, 88.5
isopropyl: CC(C)CCCCCS(C)(=O)=O, [CH2]CCC(C)C + [CH2]CS(C)(=O)=O, 88.5
methylthio: CSCCCCCS(C)(=O)=O, [CH2]CCSC + [CH2]CS(C)(=O)=O, 88.6
fluoro: CS(=O)(=O)CCCCCF, [CH2]CS(C)(=O)=O + [CH2]CCF, 88.6
ethynyl: C#CCCCCCS(C)(=O)=O, C#CCC[CH2] + [CH2]CS(C)(=O)=O, 88.7
nitro: CS(=O)(=O)CCCCC[N+](=O)[O-], [CH2]CS(C)(=O)=O + [CH2]CC[N+](=O)[O-], 89.0
acetamido: CC(=O)NCCCCCS(C)(=O)=O, [CH2]CCNC(C)=O + [CH2]CS(C)(=O)=O, 89.9
methylsulfonyl: CS(=O)(=O)CCCCCS(C)(=O)=O, [CH2]CS(C)(=O)=O + [CH2]CCS(C)(=O)=O, 90.5

### Esterification with methanol with CO

substituent: molecule, product, reaction enthalpy (kcal/mol)
difluoromethyl: O=C(O)C(Cl)NC(F)F, COC(=O)C(Cl)NC(F)F + O, -5.9
isopropenyl: C=C(C)NC(Cl)C(=O)O, C=C(C)NC(Cl)C(=O)OC + O, -5.7
H: NC(Cl)C(=O)O, COC(=O)C(N)Cl + O, -5.7
4-methoxyphenyl: COc1ccc(NC(Cl)C(=O)O)cc1, COC(=O)C(Cl)Nc1ccc(OC)cc1 + O, -5.6
methoxy: CONC(Cl)C(=O)O, CONC(Cl)C(=O)OC + O, -5.3
dimethylamino: CN(C)NC(Cl)C(=O)O, COC(=O)C(Cl)NN(C)C + O, -5.1